# Calculated geometry (gas phase, Å, at the energy minimum)

32
C8H19N5
C 0.729 0.195 1.718
H -1.546 2.454 -0.481
N 0.356 -2.189 2.376
N 0.634 3.140 -1.443
H -0.976 1.389 -2.505
H 2.204 -1.353 1.966
C 0.383 -0.142 0.269
H 1.806 1.555 -0.998
H 1.303 -0.498 -0.221
H 0.909 2.996 -2.408
H -1.533 -0.976 0.726
N -1.284 1.645 0.071
N 0.987 2.024 -0.621
H -1.708 -0.978 -2.903
H -0.158 -2.123 -1.563
H 0.834 -2.873 0.479
H -1.015 2.007 0.977
H -0.171 0.533 2.241
H 1.457 1.006 1.759
C -0.527 0.561 -1.952
H 1.133 3.945 -1.094
C -0.613 -1.309 0.236
N -0.979 -1.737 -1.107
C -0.122 1.050 -0.557
H -2.429 -0.301 -1.446
H 0.379 0.258 -2.488
H -0.783 -3.300 1.025
H 1.476 -0.827 3.476
C -1.489 -0.622 -1.896
C -0.048 -2.496 1.010
H -0.469 -1.985 2.926
C 1.261 -1.046 2.430
SMILES: NN[C@@]1(N)CCN[C@H]2CNCC[C@@H]21